## Enthalpies of homolysis (calculated, isolated molecules, 298.15 K, ±0.5 kcal/mol)

### O=C(O)CC=CC1CC1

bond,radicals formed,enthalpy of homolysis (kcal/mol)
C-C,O=[C]O + [CH2]C=CC1CC1,75.9
C-H,O=C(O)[CH]C=CC1CC1 + [H] (hydrogen atom),79.5
C-H,O=C(O)CC=C[C]1CC1 + [H] (hydrogen atom),95.1
C-C,[CH2]C(=O)O + [CH]=CC1CC1,96.3
C-H,O=C(O)CC=[C]C1CC1 + [H] (hydrogen atom),106.8
C-H,O=C(O)CC=CC1[CH]C1 + [H] (hydrogen atom),108.3
C-O,O=[C]CC=CC1CC1 + [OH] (hydroxyl radical),109.1
O-H,[O]C(=O)CC=CC1CC1 + [H] (hydrogen atom),109.3
C-H,O=C(O)C[C]=CC1CC1 + [H] (hydrogen atom),110.1
C-C,[CH]=CCC(=O)O + [CH]1CC1,110.5

### C#CC1CCCC1SC

bond,radicals formed,enthalpy of homolysis (kcal/mol)
C-S,C#CC1[CH]CCC1 + C[S],71.3
C-S,C#CC1CCCC1[S] + [CH3] (methyl radical),74.1
C-H,C#C[C]1CCCC1SC + [H] (hydrogen atom),83.8
C-H,C#CC1CCC[C]1SC + [H] (hydrogen atom),91.3
C-H,C#CC1CCCC1S[CH2] + [H] (hydrogen atom),93.4
C-H,C#CC1CC[CH]C1SC + [H] (hydrogen atom),96.5
C-H,C#CC1C[CH]CC1SC + [H] (hydrogen atom),96.8
C-H,C#CC1[CH]CCC1SC + [H] (hydrogen atom),98.1
C-C,[C]#C + CSC1[CH]CCC1,121.6
C-H,[C]#CC1CCCC1SC + [H] (hydrogen atom),132.8

### c1scc2c1CCSC2

bond,radicals formed,enthalpy of homolysis (kcal/mol)
C-H,[CH]1SCCc2cscc21 + [H] (hydrogen atom),81.3
C-H,[CH]1CSCc2cscc21 + [H] (hydrogen atom),87.1
C-H,[CH]1Cc2cscc2CS1 + [H] (hydrogen atom),92.6
C-H,[c]1scc2c1CCSC2 + [H] (hydrogen atom),117.6
C-H,[c]1scc2c1CSCC2 + [H] (hydrogen atom),117.7

### CSCC(=O)OCBr

bond,radicals formed,enthalpy of homolysis (kcal/mol)
C-Br,[CH2]OC(=O)CSC + [Br] (bromine atom),68.2
C-S,C[S] + [CH2]C(=O)OCBr,68.2
C-S,[CH3] (methyl radical) + O=C(C[S])OCBr,75.7
C-O,CSCC([O])=O + [CH2]Br,84.1
C-H,CS[CH]C(=O)OCBr + [H] (hydrogen atom),85.2
C-C,[CH2]SC + O=[C]OCBr,86.1
C-H,[CH2]SCC(=O)OCBr + [H] (hydrogen atom),95.1
C-O,CSC[C]=O + [O]CBr,96.0
C-H,CSCC(=O)O[CH]Br + [H] (hydrogen atom),99.8